## Bond dissociation enthalpy by substituent, computed (gas phase, 298.15 K, ±0.6 kcal/mol)

substituent: molecule, product, bond dissociation enthalpy (kcal/mol)
- phenyl: C#Cc1cccc(C(=O)NCc2ccccc2)c1, C#Cc1[c]ccc(C(=O)NCc2ccccc2)c1 + [H], 114.2
- acetyl: C#Cc1cccc(C(=O)NCC(C)=O)c1, C#Cc1[c]ccc(C(=O)NCC(C)=O)c1 + [H], 114.2
- methyl: C#Cc1cccc(C(=O)NCC)c1, C#Cc1[c]ccc(C(=O)NCC)c1 + [H], 114.2
- H: C#Cc1cccc(C(=O)NC)c1, C#Cc1[c]ccc(C(=O)NC)c1 + [H], 114.2
- amino: C#Cc1cccc(C(=O)NCN)c1, C#Cc1[c]ccc(C(=O)NCN)c1 + [H], 114.2
- carboxy: C#Cc1cccc(C(=O)NCC(=O)O)c1, C#Cc1[c]ccc(C(=O)NCC(=O)O)c1 + [H], 114.2
- acetoxy: C#Cc1cccc(C(=O)NCOC(C)=O)c1, C#Cc1[c]ccc(C(=O)NCOC(C)=O)c1 + [H], 114.2
- ethynyl: C#CCNC(=O)c1cccc(C#C)c1, C#CCNC(=O)c1cc[c]c(C#C)c1 + [H], 114.2
- mercapto: C#Cc1cccc(C(=O)NCS)c1, C#Cc1[c]ccc(C(=O)NCS)c1 + [H], 114.2
- carbamoyl: C#Cc1cccc(C(=O)NCC(N)=O)c1, C#Cc1[c]ccc(C(=O)NCC(N)=O)c1 + [H], 114.3
- cyano: C#Cc1cccc(C(=O)NCC#N)c1, C#Cc1[c]ccc(C(=O)NCC#N)c1 + [H], 114.3
- nitro: C#Cc1cccc(C(=O)NC[N+](=O)[O-])c1, C#Cc1[c]ccc(C(=O)NC[N+](=O)[O-])c1 + [H], 114.3

- 4-pyridyl: OC(O)(Cc1ccccc1)c1ccncc1, [OH] + O[C](Cc1ccccc1)c1ccncc1, 88.4
- cyano: N#CC(O)(O)Cc1ccccc1, N#C[C](O)Cc1ccccc1 + [OH], 89.4
- dimethylphosphino: CP(C)C(O)(O)Cc1ccccc1, CP(C)[C](O)Cc1ccccc1 + [OH], 94.5
- methoxymethyl: COCC(O)(O)Cc1ccccc1, COC[C](O)Cc1ccccc1 + [OH], 99.5
- H: OC(O)Cc1ccccc1, [OH] + O[CH]Cc1ccccc1, 100.2
- isopropyl: CC(C)C(O)(O)Cc1ccccc1, CC(C)[C](O)Cc1ccccc1 + [OH], 100.2
- methoxy: COC(O)(O)Cc1ccccc1, CO[C](O)Cc1ccccc1 + [OH], 104.5

- dimethylphosphino: CC(CN)P(C)C, [CH2]C(CN)P(C)C + [H], 99.5
- mercapto: CC(S)CN, [CH2]C(S)CN + [H], 100.6
- dihydroxyboryl: CC(CN)B(O)O, [CH2]C(CN)B(O)O + [H], 100.9
- isopropyl: CC(C)C(C)CN, [CH2]C(CN)C(C)C + [H], 100.9
- ethyl: CCC(C)CN, [CH2]C(CC)CN + [H], 101.2
- 4-methoxyphenyl: COc1ccc(C(C)CN)cc1, [CH2]C(CN)c1ccc(OC)cc1 + [H], 101.4
- chloro: CC(Cl)CN, [CH2]C(Cl)CN + [H], 101.6
- 2-oxopropyl: CC(=O)CC(C)CN, [CH2]C(CN)CC(C)=O + [H], 101.6
- propargyl: C#CCC(C)CN, C#CCC([CH2])CN + [H], 102.0
- trifluoromethyl: CC(CN)C(F)(F)F, [CH2]C(CN)C(F)(F)F + [H], 102.5
- ethynyl: C#CC(C)CN, C#CC([CH2])CN + [H], 102.5
- nitro: CC(CN)[N+](=O)[O-], [CH2]C(CN)[N+](=O)[O-] + [H], 102.8